**Computed enthalpies of isomers (isolated molecules, 298.15 K, ±0.9 kJ/mol)**

C8H11N

isomer: enthalpy above the lowest of these (kJ/mol)
C#CC[N@]1C[C@H]1CC=C: 0
C#CC[N@]1C[C@@H]1CC=C: 15

C11H10ClFS

C=C[C@H](S/C=C\Cl)c1ccc(F)cc1: 0
C=C[C@H](S/C=C/Cl)c1ccc(F)cc1: 4